Geometry (calculated, isolated molecules, Å, at the energy minimum)

36
C11H13FN6O3S2
N 2.5245 -3.8553 0.9476
C 1.1556 -1.9598 -1.2407
O -2.1102 4.7336 0.1345
H 2.1325 -3.4837 -2.4043
N 2.3127 -5.3189 -0.6985
S -0.4583 -2.8004 -1.0837
H 0.0697 1.2244 -0.7801
H -1.6859 1.1435 3.2767
S 0.0333 0.1874 2.0082
C -1.1356 3.8144 0.1609
O 2.4431 -5.9473 0.4903
C -2.0477 1.9242 1.3212
C -1.6517 0.7893 2.2456
H -0.9170 -2.2868 1.2351
H 2.0234 -0.2737 -0.1898
N -0.2880 3.8716 -0.8119
H 1.6649 -1.6619 0.8471
C 2.2615 -2.9831 -1.4448
H -1.4566 0.6008 -0.7362
C 2.3549 -4.0544 -0.4093
C -0.7395 4.9472 -1.5734
C -1.0049 -1.7453 0.2968
C 1.3132 -1.0788 -0.0029
H -0.1645 2.6360 1.4843
H -0.2379 5.2584 -2.4706
H 1.1248 -1.3329 -2.1295
N -0.4732 0.3705 -0.7520
N 2.5761 -4.9843 1.4890
N -1.0984 2.9249 1.2233
C -1.8498 5.4548 -1.0012
H -2.5334 6.2463 -1.2375
C -0.0797 -0.5287 0.2949
F 3.4752 -2.3092 -1.4837
O -3.1032 1.9472 0.7318
H -2.0446 -1.4656 0.1318
H -2.3854 -0.0046 2.1311
SMILES: N[C@@]1(SCC(=O)Nc2ncco2)CS[C@H]([C@@H](F)c2nnon2)C1

36
C11H13FN6O3S2
C -0.8385 -0.4699 0.9654
S -0.8839 1.3521 0.9505
H -2.7075 -0.6267 1.7475
O 0.8003 4.9429 -1.3935
H 0.8950 -0.5346 -0.2862
C -0.0457 -1.0796 -0.1884
H -2.1923 -1.9926 1.0169
C 1.5486 -3.0185 -0.4367
O -0.8525 0.9439 -2.6293
H -0.5821 -1.0041 -1.1314
H -0.5488 -3.2034 -0.1481
C -0.9475 1.7898 -1.7667
N -2.1982 -0.9807 0.9468
F 1.4265 -2.9730 -1.8183
N 1.5771 -6.4908 0.3065
N -0.1873 2.9445 -1.8798
H 2.3753 -2.3703 -0.1472
C -0.3129 5.5506 0.4043
C 0.2493 -2.5360 0.1774
H 0.8782 -0.2598 2.2926
C -0.1323 4.0345 -1.0498
H 0.4249 2.9611 -2.6801
H -2.4131 2.5476 -0.3892
H -2.4914 0.7882 -0.7221
N -0.8318 4.3199 -0.0040
H -0.6197 -0.7300 3.1274
H 1.3245 6.7696 -0.5176
C -1.8389 1.6427 -0.5644
C 1.8829 -4.4200 -0.0536
N 0.9700 -5.4568 -0.0550
S 0.3632 -2.6100 2.0058
O 2.9078 -6.1438 0.5535
C -0.0347 -0.8498 2.2179
C 0.6676 5.9267 -0.4351
N 3.0599 -4.8235 0.3137
H -0.6924 6.0600 1.2704
SMILES: N[C@@]1(SCC(=O)Nc2ncco2)CS[C@H]([C@H](F)c2nnon2)C1

40
C14H16N4O5S
C 4.2777 2.8292 -1.8180
H -1.1937 -1.4405 -0.8262
H -1.1508 -1.3032 2.2144
C -2.7748 -0.3840 1.1704
C 1.9194 -0.7683 -0.8107
H 2.8853 0.4106 0.5458
H 0.8090 -2.1213 1.1531
C 5.1658 0.8900 -1.9918
O -0.9833 2.5448 1.8523
H 4.2848 3.8963 -1.6864
C -1.6862 -1.4244 1.2723
O -2.2653 -2.7112 1.1858
H 2.1147 -2.9164 -0.6272
H 3.5480 -1.0811 0.3678
H -3.4035 2.9289 1.6323
H 1.1336 1.2575 -0.8004
H -4.1420 -1.7585 0.2972
S 2.9032 -0.6700 -2.3846
C -0.6821 -1.2751 0.1322
H 5.9779 0.1899 -2.0298
C 1.3254 -2.1823 -0.7880
C -4.8096 1.5304 0.7791
C 0.7668 0.2374 -0.8844
N 3.2596 2.0550 -1.9694
O -0.1585 0.0336 0.1687
H 0.2670 0.1237 -1.8519
O 5.4776 2.2079 -1.8315
C -3.5990 1.9084 1.3410
H -5.9431 -0.0995 -0.0322
C -5.0045 0.2070 0.4071
N 0.3300 -2.2971 0.2734
H -5.5884 2.2647 0.6357
C -2.6139 0.9533 1.5402
H -1.5343 -3.3044 0.9763
N -1.3878 1.4433 2.1881
C 3.8196 0.7794 -2.0884
C -3.9953 -0.7311 0.5921
O -0.8750 0.7453 3.0503
H 0.8481 -2.4017 -1.7456
N 2.6774 -0.5667 0.3908
SMILES: N[C@@]1(Sc2cocn2)CN[C@@H]([C@H](O)c2ccccc2[N+](=O)[O-])OC1

37
C11H18ClN3O2S2
C 1.5854 -0.5849 1.0347
C -0.4107 1.6317 0.6629
C -2.3204 1.1318 -1.7212
H 1.4247 -1.0133 -3.1759
H 1.8342 -3.1932 1.4251
N 1.3563 -1.4120 3.3652
H 1.2823 0.7249 -3.4671
H 0.6408 -1.4003 -0.6557
H -0.8794 -0.1084 -3.4434
H -1.4414 -1.5727 -0.2000
O 1.7411 -2.4366 3.9016
H 1.8740 1.2825 -1.2614
S -0.9764 -1.0926 2.1268
H -0.0327 1.4437 1.6671
H -2.9598 0.2879 -1.4678
H -2.5664 1.4474 -2.7364
C 1.0498 -0.0784 -2.7593
H 2.7420 -0.2303 -1.4194
C 0.7749 -1.5450 1.9067
H -2.4420 -0.3087 0.5163
H -2.4118 1.6008 1.4712
N 0.8757 -2.8687 1.4254
C -0.4533 0.3522 -0.1851
N -0.4049 -0.2199 -2.5569
C 1.7442 0.2093 -1.4140
S -2.6956 2.5965 -0.7121
Cl -1.6914 3.7852 1.6947
C -0.8494 0.7956 -1.6147
H -0.3193 1.7410 -1.8040
H 0.2372 2.3712 0.1890
H 0.3131 -3.5047 1.9727
C -1.8003 2.2284 0.8294
O 1.3979 -0.2972 3.8522
H 1.7383 0.3527 1.5631
C -1.4205 -0.6751 0.4160
C 0.8963 -0.3971 -0.3071
H 2.5674 -1.0439 0.8816
SMILES: N[C@@]1([N+](=O)[O-])C[C@@H]2CCN[C@H]3CS[C@H](Cl)C[C@]23CS1

37
C11H18ClN3O2S2
H 1.4828 1.5075 0.1066
N 2.7079 -2.3420 -1.0772
C 0.9165 1.1629 -0.7606
H -2.2103 -0.2686 -1.1964
C -1.4204 0.4375 -1.4627
H -2.0583 -1.8317 0.2829
H -2.7865 0.4872 1.1917
C -0.3865 0.4592 -0.3234
H -1.6998 3.1043 1.5291
Cl -1.1252 2.8167 -2.8590
C -1.5089 -0.8351 2.0870
H -0.8111 -2.6745 1.1756
H 1.4129 -2.1418 1.1128
H -2.3132 -1.2975 2.6581
H 4.4094 -0.4951 -0.3520
C -2.1504 1.7237 -1.8386
C -1.1523 -1.6815 0.8752
N -1.9186 0.5115 1.7158
C -1.3939 2.6027 0.6128
H 3.8842 -1.1335 1.0804
H -2.9879 1.4804 -2.4864
N 3.6368 -0.5382 0.2989
C -0.0723 -1.0258 0.0128
H -0.0345 -1.5689 -0.9343
H 1.4618 -0.4116 1.4279
O 1.8950 -3.2423 -0.9586
C -0.9014 1.2005 0.9416
H -0.0400 1.3157 1.6109
C 1.3114 -1.1602 0.6496
S -2.8605 2.5828 -0.4397
H -0.6237 3.2010 0.1264
H 0.7207 2.0269 -1.3887
H -0.6508 -0.7486 2.7597
O 3.7270 -2.3927 -1.7462
S 2.0169 0.1140 -1.7303
C 2.4541 -0.9865 -0.3453
H -0.9307 0.0415 -2.3563
SMILES: N[C@@]1([N+](=O)[O-])C[C@H]2CCN[C@@H]3CS[C@@H](Cl)C[C@]23CS1

24
C7H12N2O2S
H -1.7548 -0.5051 -0.9907
H 0.5370 1.9682 1.6301
C 0.5862 1.4452 0.6769
H -0.1290 -0.1270 -2.9328
H -1.8443 -1.1718 2.3487
C -0.3200 0.5968 -2.1351
H -0.1466 -2.3470 -0.6650
H 1.5341 0.9030 0.6514
O 1.8238 -1.4904 1.8903
H 1.1867 -1.1804 -0.4833
C 0.8918 1.5012 -1.9679
C -0.6035 0.5075 0.5226
H -1.1574 1.2176 -2.4577
H 1.0622 2.0822 -2.8724
N -1.5084 -1.5764 1.4846
H 1.8017 0.9334 -1.7618
H -1.3581 -2.5673 1.6200
C 0.1194 -1.3404 -0.3520
C -0.3252 -0.9207 1.0473
O 0.4403 -0.4581 3.2045
S 0.6516 2.6875 -0.6278
C -0.7293 -0.1582 -0.8820
H -1.5076 0.9677 0.9156
N 0.7495 -0.9675 2.1363
SMILES: N[C@@]1([N+](=O)[O-])C[C@@H]2CCSC[C@@H]21